**Geometry and vibrations of CCOC[C@@H]1CC[C@H](/C=C\[C@H]2C[C@@H](N)CCO2)CC1, C16H29NO2 (computed, isolated molecules, Å, at the energy minimum)**

Harmonic vibrations (cm^-1): 6, 15, 20, 30, 48, 78, 96, 122, 133, 150, 190, 197, 236, 252, 264, 286, 304, 307, 355, 368, 386, 392, 407, 417, 462, 477, 494, 512, 534, 556, 625, 637, 728, 758, 795, 804, 807, 812, 850, 861, 876, 893, 913, 922, 933, 949, 969, 988, 996, 1001, 1007, 1017, 1034, 1042, 1068, 1076, 1084, 1098, 1104, 1110, 1127, 1131, 1156, 1163, 1172, 1178, 1195, 1211, 1217, 1229, 1239, 1264, 1267, 1284, 1294, 1298, 1311, 1322, 1326, 1331, 1334, 1348, 1366, 1367, 1373, 1378, 1384, 1390, 1393, 1397, 1406, 1409, 1420, 1425, 1442, 1450, 1483, 1485, 1492, 1495, 1497, 1497, 1501, 1505, 1516, 1520, 1530, 1654, 1716, 2974, 2993, 2997, 3004, 3012, 3018, 3018, 3021, 3026, 3033, 3034, 3040, 3044, 3049, 3062, 3063, 3070, 3076, 3078, 3091, 3096, 3098, 3102, 3120, 3124, 3130, 3163, 3488, 3577
Zero-point energy: 275.0 kcal/mol
Entropy at 298.15 K (vibrations below 60 cm^-1 counted as 60): 606.0 J/(mol K)
Rotational constants (GHz): 0.970, 0.122, 0.120

48
C16H29NO2
C 5.540 0.891 -1.972
C 4.838 1.712 -3.039
O 3.450 1.449 -3.119
C 2.709 2.054 -2.080
C 1.235 1.753 -2.291
C 0.378 2.471 -1.247
C 0.501 1.856 0.146
C 0.183 0.358 0.134
C 0.361 -0.232 1.498
C -0.578 -0.790 2.265
C -2.020 -0.960 1.913
C -2.311 -2.338 1.300
C -3.744 -2.790 1.612
N -3.740 -3.618 2.818
C -4.634 -1.549 1.705
C -4.153 -0.641 2.842
O -2.768 -0.816 3.119
C 1.075 -0.358 -0.886
C 0.942 0.252 -2.278
H 5.372 -0.171 -2.145
H 5.187 1.138 -0.973
H 6.612 1.081 -2.003
H 5.239 1.466 -4.021
H 5.001 2.782 -2.868
H 2.868 3.141 -2.097
H 3.047 1.689 -1.105
H 0.982 2.143 -3.280
H 0.638 3.532 -1.213
H -0.668 2.415 -1.561
H 1.513 1.997 0.538
H -0.171 2.365 0.840
H -0.855 0.236 -0.192
H 1.376 -0.200 1.883
H -0.306 -1.199 3.232
H -2.334 -0.172 1.219
H -2.147 -2.284 0.222
H -1.619 -3.079 1.702
H -4.102 -3.422 0.799
H -3.381 -3.076 3.596
H -4.684 -3.896 3.058
H -5.674 -1.830 1.874
H -4.597 -1.017 0.751
H -4.665 -0.875 3.774
H -4.347 0.410 2.603
H 0.815 -1.418 -0.916
H 2.114 -0.304 -0.546
H 1.605 -0.254 -2.979
H -0.082 0.099 -2.632